Bond dissociation enthalpy by substituent, calculated (gas phase, 298.15 K, machine-learned potential, ±0.03 eV):

substituent,molecule,product,bond dissociation enthalpy (eV)
dimethylamino,CN(C)c1ccc(N(C)C)[nH]1,CN(C)C1=CC=C(N(C)C)[N]1 + [H],2.821
hydroxy,CN(C)c1ccc(O)[nH]1,CN(C)C1=CC=C(O)[N]1 + [H],2.827
amino,CN(C)c1ccc(N)[nH]1,CN(C)C1=CC=C(N)[N]1 + [H],2.866
acetoxy,CC(=O)Oc1ccc(N(C)C)[nH]1,CC(=O)OC1=CC=C(N(C)C)[N]1 + [H],3.110
chloro,CN(C)c1ccc(Cl)[nH]1,CN(C)C1=CC=C(Cl)[N]1 + [H],3.118
cyclopropyl,CN(C)c1ccc(C2CC2)[nH]1,CN(C)C1=CC=C(C2CC2)[N]1 + [H],3.135
mercapto,CN(C)c1ccc(S)[nH]1,CN(C)C1=CC=C(S)[N]1 + [H],3.156
tert-butyl,CN(C)c1ccc(C(C)(C)C)[nH]1,CN(C)C1=CC=C(C(C)(C)C)[N]1 + [H],3.224
isopropyl,CC(C)c1ccc(N(C)C)[nH]1,CC(C)C1=CC=C(N(C)C)[N]1 + [H],3.225
hydroxymethyl,CN(C)c1ccc(CO)[nH]1,CN(C)C1=CC=C(CO)[N]1 + [H],3.230
benzyl,CN(C)c1ccc(Cc2ccccc2)[nH]1,CN(C)C1=CC=C(Cc2ccccc2)[N]1 + [H],3.259
formyl,CN(C)c1ccc(C=O)[nH]1,CN(C)C1=CC=C(C=O)[N]1 + [H],3.479